# Bond dissociation enthalpies, computed (gas phase, 298.15 K, machine-learned potential, ±0.019 eV)

## [SiH3]C=CCCl

bond,radicals formed,bond dissociation enthalpy (eV)
C-H,[SiH3]C=[C]CCl + [H],4.586
C-H,[SiH3][C]=CCCl + [H],4.502
C-Si,[SiH3] + [CH]=CCCl,4.237
C-C,[CH]=C[SiH3] + [CH2]Cl,4.177
Si-H,[SiH2]C=CCCl + [H],3.915
C-H,[SiH3]C=C[CH]Cl + [H],3.603
C-Cl,[CH2]C=C[SiH3] + [Cl],2.979

## COC(=O)C=CCO

bond,radicals formed,bond dissociation enthalpy (eV)
C-H,COC(=O)[C]=CCO + [H],4.847
C-H,COC(=O)C=[C]CO + [H],4.648
C-C,CO[C]=O + [CH]=CCO,4.608
O-H,COC(=O)C=CC[O] + [H],4.576
C-O,C[O] + O=[C]C=CCO,4.334
C-C,[CH]=CC(=O)OC + [CH2]O,4.317
C-H,[CH2]OC(=O)C=CCO + [H],4.292
C-O,[CH3] + [O]C(=O)C=CCO,3.800
C-O,[CH2]C=CC(=O)OC + [OH],3.350
C-H,COC(=O)C=C[CH]O + [H],3.038

## COCC=CCO

bond,radicals formed,bond dissociation enthalpy (eV)
C-H,COC[C]=CCO + [H],4.683
C-H,COCC=[C]CO + [H],4.673
O-H,COCC=CC[O] + [H],4.547
C-C,[CH]=CCOC + [CH2]O,4.243
C-C,[CH2]OC + [CH]=CCO,4.219
C-H,[CH2]OCC=CCO + [H],4.179
C-O,[CH3] + [O]CC=CCO,3.637
C-H,CO[CH]C=CCO + [H],3.486
C-O,[CH2]C=CCOC + [OH],3.440
C-H,COCC=C[CH]O + [H],3.296
C-O,C[O] + [CH2]C=CCO,3.050

## N#CCC=CCO

bond,radicals formed,bond dissociation enthalpy (eV)
C-H,N#CC[C]=CCO + [H],4.805
C-H,N#CCC=[C]CO + [H],4.791
C-C,[C]#N + [CH2]C=CCO,4.592
O-H,N#CCC=CC[O] + [H],4.559
C-C,[CH]=CCC#N + [CH2]O,4.294
C-C,[CH2]C#N + [CH]=CCO,4.091
C-H,N#C[CH]C=CCO + [H],3.521
C-H,N#CCC=C[CH]O + [H],3.489
C-O,[CH2]C=CCC#N + [OH],3.457

## NC(=O)C=CCO

bond,radicals formed,bond dissociation enthalpy (eV)
N-H,[NH]C(=O)C=CCO + [H],4.852
C-H,NC(=O)[C]=CCO + [H],4.719
C-H,NC(=O)C=[C]CO + [H],4.606
O-H,NC(=O)C=CC[O] + [H],4.572
C-C,N[C]=O + [CH]=CCO,4.341
C-N,[NH2] + O=[C]C=CCO,4.270
C-C,[CH]=CC(N)=O + [CH2]O,4.269
C-O,[CH2]C=CC(N)=O + [OH],3.373
C-H,NC(=O)C=C[CH]O + [H],2.988

## OCC=CCO

bond,radicals formed,bond dissociation enthalpy (eV)
C-H,OC[C]=CCO + [H],4.692
O-H,[O]CC=CCO + [H],4.577
C-C,[CH2]O + [CH]=CCO,4.235
C-O,[OH] + [CH2]C=CCO,3.429
C-H,O[CH]C=CCO + [H],3.306